**Tautomers (calculated, isolated molecules, 298.15 K, machine-learned potential, ±0.4 kcal/mol)**

tautomer A	tautomer B	ΔH (A to B) (kcal/mol)	ΔG (A to B) (kcal/mol)	B at equilibrium (%)
C#CCC(CO)C(=N)O	C#CCC(CO)C(N)=O	-12.8	-13.1	>99
C#CCC(CO)=C(N)O	C#CCC(CO)C(N)=O	-23.1	-22.7	>99